**Reaction energies, calculated (isolated molecules, 298.15 K, ±4 kJ/mol)**

reaction: type; heat of reaction (kJ/mol)
CN(C)c1ccc(Cl)c(CCCO)c1 + hydrogen chloride, Cl → CN(C)c1cccc(CCCO)c1 + chlorine, ClCl: reverse of the chlorination of the aromatic ring; 127
CN(C)c1cccc(CCCc2ccccc2[N+](=O)[O-])c1 + water, O → CN(C)c1cccc(CCCc2ccccc2)c1 + nitric acid, O[N+](=O)[O-]: reverse of the nitration of the aromatic ring with nitric acid; 120
CN(C)c1cc(Cl)cc(CCF)c1 + hydrogen chloride, Cl → CN(C)c1cccc(CCF)c1 + chlorine, ClCl: reverse of the chlorination of the aromatic ring; 126
CN(C)c1ccc([N+](=O)[O-])c(CC[N+](=O)[O-])c1 + water, O → CN(C)c1cccc(CC[N+](=O)[O-])c1 + nitric acid, O[N+](=O)[O-]: reverse of the nitration of the aromatic ring with nitric acid; 133
CN(C)c1cccc(CCc2ccccc2)c1[N+](=O)[O-] + water, O → CN(C)c1cccc(CCc2ccccc2)c1 + nitric acid, O[N+](=O)[O-]: reverse of the nitration of the aromatic ring with nitric acid; 105
COC(=O)CCc1cc(-c2ccccc2)cc([N+](=O)[O-])c1 + water, O → COC(=O)CCc1cccc(-c2ccccc2)c1 + nitric acid, O[N+](=O)[O-]: reverse of the nitration of the aromatic ring with nitric acid; 133
COC(=O)CCc1cc(Cl)cc(Br)c1 + hydrogen chloride, Cl → COC(=O)CCc1cccc(Br)c1 + chlorine, ClCl: reverse of the chlorination of the aromatic ring; 121
COC(=O)CCc1cc(C#N)ccc1[N+](=O)[O-] + water, O → COC(=O)CCc1cccc(C#N)c1 + nitric acid, O[N+](=O)[O-]: reverse of the nitration of the aromatic ring with nitric acid; 111
CCCc1cccc(C(=O)OC)c1 + methyl formate, COC=O → COC(=O)CCc1cccc(C(=O)OC)c1 + methane, C: reverse of the exchange of groups with methane; -42
COC(=O)CCc1ccc([N+](=O)[O-])c(C(C)(C)C)c1 + water, O → COC(=O)CCc1cccc(C(C)(C)C)c1 + nitric acid, O[N+](=O)[O-]: reverse of the nitration of the aromatic ring with nitric acid; 99
COC(=O)CCc1cc(C(C)=O)cc([N+](=O)[O-])c1 + water, O → COC(=O)CCc1cccc(C(C)=O)c1 + nitric acid, O[N+](=O)[O-]: reverse of the nitration of the aromatic ring with nitric acid; 123
COC(=O)CCc1ccc(Cl)c(C(F)(F)F)c1 + hydrogen chloride, Cl → COC(=O)CCc1cccc(C(F)(F)F)c1 + chlorine, ClCl: reverse of the chlorination of the aromatic ring; 110